**Geometry and vibrations of O=S(=O)(Nc1ccc(Cl)nc1)[C@H]1N[C@@H]2CCN[C@@]23CC[C@H]3S1, C13H17ClN4O2S2 (calculated, gas phase, Å, at the energy minimum)**

39
O=S(=O)(Nc1ccc(Cl)nc1)[C@H]1N[C@@H]2CCN[C@@]23CC[C@H]3S1
O 0.2711 -1.0966 -3.2619
C -1.4941 -0.1612 1.4308
H -0.2735 -1.4534 3.9697
Cl 2.4722 5.1336 -1.3107
H -0.0068 -3.8915 3.1676
C 1.4193 3.8199 -1.7179
N -1.2106 0.7856 -2.6120
H 1.4356 0.8426 -3.3050
H -0.4750 -3.3419 0.8524
S -2.3082 -0.9112 0.0094
H -1.3428 2.0695 1.6872
C -0.2401 1.7669 -2.3184
C 1.9360 2.7379 -2.4243
C -0.2131 -0.8123 2.0144
H 2.9720 2.7280 -2.7246
H 1.1243 -1.2748 -1.0354
H 1.4569 -2.8955 3.1576
O -2.2071 -1.3658 -3.1719
H -0.0372 0.8469 3.4260
H -2.2649 -0.1698 2.2023
S -0.9945 -0.8338 -2.6512
H -0.9531 -2.5261 -1.1127
H 1.2971 0.8502 2.2479
C 1.0858 1.6936 -2.7433
C 0.4820 -2.9869 1.2368
H 1.2828 -3.5962 0.8219
C -0.8677 -1.4423 -0.9602
H -2.1527 1.0123 -2.3238
C -0.6470 2.9045 -1.6281
N 0.3832 -1.0040 -0.3999
N 0.1636 3.9218 -1.3330
H 1.7002 -1.2268 1.1533
C 0.6606 -1.4934 0.9487
C 0.4411 -2.9893 2.7554
C 0.2443 0.6164 2.3981
N -0.3973 -1.8215 3.0389
H -0.3004 1.3691 0.4225
H -1.6738 2.9981 -1.2922
C -0.7682 1.1973 1.3853

Harmonic vibrations (cm^-1): 14, 26, 32, 59, 93, 105, 126, 138, 166, 187, 215, 225, 233, 245, 275, 296, 337, 355, 363, 384, 402, 423, 444, 453, 466, 481, 490, 521, 551, 555, 575, 578, 639, 651, 672, 714, 729, 745, 760, 777, 794, 836, 856, 872, 897, 899, 924, 924, 945, 947, 967, 995, 995, 1018, 1040, 1043, 1054, 1084, 1097, 1136, 1140, 1161, 1164, 1178, 1184, 1191, 1213, 1229, 1237, 1242, 1249, 1260, 1274, 1281, 1289, 1299, 1314, 1317, 1326, 1336, 1360, 1372, 1402, 1419, 1454, 1476, 1484, 1487, 1492, 1496, 1502, 1536, 1619, 1635, 2984, 2986, 3042, 3052, 3059, 3078, 3092, 3094, 3113, 3120, 3156, 3172, 3221, 3240, 3519, 3570, 3572
Zero-point energy: 192.3 kcal/mol
Entropy at 298.15 K (vibrations below 60 cm^-1 counted as 60): 597.4 J/(mol K)
Rotational constants (GHz): 0.328, 0.170, 0.134